## Calculated vibrations (isolated molecules, harmonic)

### CC(=O)N/C(=N\O)n1nc(/N=C/N2CSc3nnoc3C2)nc1C, C11H13N9O3S

Harmonic vibrations (cm^-1): 11, 15, 26, 40, 45, 54, 71, 84, 102, 150, 157, 177, 184, 230, 241, 244, 251, 268, 278, 290, 326, 340, 359, 372, 399, 420, 436, 458, 497, 523, 554, 565, 614, 623, 637, 644, 647, 666, 677, 692, 694, 696, 747, 758, 772, 848, 913, 918, 936, 941, 998, 1011, 1016, 1030, 1035, 1045, 1062, 1065, 1070, 1127, 1145, 1188, 1196, 1217, 1224, 1282, 1293, 1304, 1323, 1332, 1384, 1396, 1412, 1413, 1420, 1422, 1437, 1454, 1474, 1476, 1480, 1487, 1493, 1499, 1546, 1552, 1568, 1586, 1621, 1685, 1703, 1744, 3053, 3061, 3067, 3078, 3119, 3130, 3139, 3140, 3150, 3168, 3172, 3375, 3527
Zero-point energy: 170.1 kcal/mol
Entropy at 298.15 K (vibrations below 60 cm^-1 counted as 60): 653.0 J/(mol K)
Rotational constants (GHz): 0.431, 0.089, 0.078

### CC(=O)N/C(=N/OC[C@H]1CCNC1)[C@H]1C[C@@H]1Cl, C11H18ClN3O2

Harmonic vibrations (cm^-1): 18, 32, 51, 69, 80, 85, 98, 105, 136, 194, 219, 223, 241, 266, 281, 317, 329, 352, 388, 428, 456, 544, 553, 562, 587, 628, 652, 666, 693, 734, 793, 812, 846, 874, 886, 922, 934, 954, 958, 975, 998, 1007, 1020, 1048, 1050, 1064, 1072, 1079, 1080, 1108, 1115, 1146, 1154, 1168, 1202, 1234, 1238, 1268, 1268, 1279, 1304, 1326, 1332, 1336, 1344, 1376, 1394, 1411, 1412, 1419, 1445, 1460, 1481, 1486, 1487, 1498, 1512, 1516, 1530, 1686, 1761, 2966, 2977, 3041, 3055, 3065, 3069, 3088, 3101, 3104, 3123, 3140, 3142, 3166, 3176, 3177, 3242, 3531, 3612
Zero-point energy: 184.2 kcal/mol
Entropy at 298.15 K (vibrations below 60 cm^-1 counted as 60): 565.0 J/(mol K)
Rotational constants (GHz): 0.519, 0.326, 0.242

### CC(=O)N/C(=N\c1cncc(C(C)=O)n1)c1cncn1C(C)=O, C14H14N6O3

Harmonic vibrations (cm^-1): 17, 28, 40, 49, 54, 69, 81, 96, 118, 128, 142, 152, 157, 165, 169, 196, 232, 240, 270, 299, 324, 333, 362, 413, 439, 466, 514, 525, 537, 570, 588, 602, 625, 639, 649, 658, 667, 692, 723, 733, 758, 769, 809, 838, 882, 922, 927, 946, 971, 978, 980, 999, 1010, 1037, 1045, 1061, 1062, 1092, 1131, 1141, 1174, 1183, 1220, 1249, 1264, 1283, 1308, 1331, 1343, 1372, 1392, 1399, 1403, 1432, 1444, 1457, 1467, 1478, 1479, 1482, 1491, 1492, 1510, 1532, 1555, 1604, 1618, 1666, 1759, 1788, 1796, 3049, 3051, 3060, 3120, 3123, 3136, 3169, 3176, 3179, 3199, 3220, 3270, 3273, 3425
Zero-point energy: 175.2 kcal/mol
Entropy at 298.15 K (vibrations below 60 cm^-1 counted as 60): 646.9 J/(mol K)
Rotational constants (GHz): 0.490, 0.161, 0.135

### CC(=O)N/C(=N\c1ncncn1)c1nnns1, C7H6N8OS

Harmonic vibrations (cm^-1): 44, 51, 59, 64, 78, 98, 99, 139, 185, 214, 258, 280, 317, 361, 393, 481, 532, 577, 585, 592, 621, 646, 658, 664, 703, 733, 754, 820, 847, 884, 944, 958, 984, 1006, 1023, 1043, 1056, 1062, 1135, 1161, 1184, 1244, 1268, 1289, 1330, 1367, 1407, 1424, 1453, 1474, 1482, 1493, 1548, 1588, 1608, 1729, 1805, 3055, 3128, 3179, 3190, 3195, 3564
Zero-point energy: 95.9 kcal/mol
Entropy at 298.15 K (vibrations below 60 cm^-1 counted as 60): 521.5 J/(mol K)
Rotational constants (GHz): 0.808, 0.282, 0.225